## Calculated electron affinities of radicals (gas phase, 298.15 K, machine-learned potential, ±0.7 kcal/mol)

| radical | anion | electron affinity (kcal/mol) |
| --- | --- | --- |
| CCOc1cc(C[N]c2ccc3sccc3c2)cc2onnc12 | CCOc1cc(C[N-]c2ccc3sccc3c2)cc2onnc12 | 52.4 |
| NCOc1cccc(C([O])=O)c1 | NCOc1cccc(C(=O)[O-])c1 | 85.3 |